# Calculated enthalpies of isomers (gas phase, 298.15 K, machine-learned potential, ±1.3 kJ/mol)

## C5H7NO2

isomer: ΔH relative to the lowest isomer listed (kJ/mol)
C=C(C)C(=O)C(N)=O: 0
N#CCC(=O)CCO: 41
COc1coc(C)n1: 70

## C7H14O5S

CC(C)[C@@H]1CO[C@@H](OS(=O)(=O)O)C1: 0
CC(C)[C@@H]1CO[C@H](OS(=O)(=O)O)C1: 3